## Interaction energies of CBr and Clc1ccccc1, Br···C (calculated, isolated molecules, molecules kept rigid in the shapes that they have in contact, zero with the same shapes far apart, machine-learned potential, ±0.4 kJ/mol)

| distance (Å) | interaction energy (kJ/mol) |
| --- | --- |
| 3.37 | -7 |
| 3.57 | -13 |
| 3.77 | -14 |
| 3.97 | -13 |
| 4.17 | -12 |
| 4.47 | -9 |
| 4.77 | -7 |
| 5.27 | -4 |
| 5.77 | -3 |
| 6.77 | -1 |
| 7.77 | -1 |
| 9.77 | 0 |